Computed vibrations (isolated molecules, harmonic)

F[C@@H]1C[C@@H]2CC[C@@H]2C1, C7H11F

Frequencies (harmonic, cm-1): 104, 150, 307, 332, 390, 406, 605, 736, 739, 780, 818, 831, 847, 893, 935, 958, 972, 974, 1018, 1069, 1087, 1088, 1160, 1167, 1192, 1230, 1258, 1271, 1272, 1284, 1293, 1328, 1336, 1361, 1372, 1388, 1466, 1480, 1480, 1501, 3044, 3047, 3069, 3075, 3088, 3093, 3102, 3106, 3108, 3121, 3138
Zero-point energy: 105.6 kcal/mol
Entropy at 298.15 K (vibrations below 60 cm^-1 counted as 60): 341.1 J/(mol K)
Rotational constants (GHz): 3.058, 2.026, 1.975

CC(=O)N(C(=O)CCO)[C@]1(F)SCO[C@]1(Cl)/C=C/C(F)F, C11H13ClF3NO4S

Frequencies (harmonic, cm-1): 19, 34, 36, 44, 58, 68, 101, 109, 115, 131, 156, 167, 176, 190, 198, 211, 219, 229, 267, 278, 291, 346, 357, 363, 393, 436, 440, 461, 485, 496, 500, 533, 534, 591, 611, 621, 631, 702, 753, 770, 780, 849, 886, 893, 920, 943, 972, 978, 991, 1009, 1031, 1037, 1059, 1066, 1099, 1109, 1119, 1136, 1153, 1182, 1203, 1231, 1238, 1248, 1262, 1292, 1318, 1326, 1357, 1390, 1391, 1399, 1413, 1420, 1431, 1447, 1474, 1491, 1504, 1516, 1724, 1730, 1791, 3029, 3040, 3074, 3077, 3087, 3115, 3126, 3156, 3161, 3182, 3201, 3218, 3813
Zero-point energy: 153.3 kcal/mol
Entropy at 298.15 K (vibrations below 60 cm^-1 counted as 60): 646.5 J/(mol K)
Rotational constants (GHz): 0.304, 0.238, 0.184